## Geometry and vibrations, computed (isolated molecules, Å, at the energy minimum)

### c1ccc(NCn2nccn2)cc1, C9H10N4

Harmonic vibrations (cm^-1): 34, 40, 67, 144, 188, 240, 325, 394, 414, 493, 500, 560, 621, 630, 672, 676, 703, 761, 782, 806, 834, 836, 893, 900, 976, 977, 992, 995, 1014, 1031, 1052, 1097, 1109, 1150, 1172, 1195, 1208, 1255, 1275, 1294, 1335, 1362, 1372, 1394, 1419, 1456, 1476, 1496, 1502, 1534, 1552, 1643, 1658, 3100, 3159, 3170, 3185, 3194, 3208, 3213, 3271, 3287, 3600
Zero-point energy: 490 kJ/mol
Entropy at 298.15 K (vibrations below 60 cm^-1 counted as 60): 425.7 J/(mol K)
Rotational constants (GHz): 1.668, 0.519, 0.476

23
C9H10N4
H -2.8932 0.8437 0.7935
C 1.5075 -0.1769 -2.0562
C 0.3085 0.0200 -1.3764
H -2.3624 0.0231 -0.6863
H -0.4923 -0.6933 -1.5036
C 1.2434 1.9889 -0.3536
C -1.1533 -2.7545 1.5085
N -1.6240 -0.7765 1.0379
C -0.8848 -1.9351 2.6073
H 1.1364 2.8396 0.3076
N -1.0356 1.3992 0.1438
H 3.5041 0.5286 -2.4167
H -1.0326 -3.8146 1.3824
C -2.0434 0.4038 0.2794
C 2.5756 0.6934 -1.8903
C 0.1657 1.1141 -0.5226
C 2.4346 1.7786 -1.0291
H 3.2556 2.4663 -0.8826
H -0.8965 1.9308 0.9878
N -1.1939 -0.6779 2.2841
H 1.6019 -1.0302 -2.7130
N -1.6214 -1.9934 0.5173
H -0.4998 -2.1778 3.5807

### c1ccc(O[C@@H](c2cnc[nH]2)c2nnn[nH]2)cc1, C11H10N6O

Harmonic vibrations (cm^-1): 30, 37, 60, 66, 87, 117, 171, 204, 226, 261, 307, 354, 358, 419, 511, 537, 592, 604, 624, 626, 658, 697, 701, 711, 736, 764, 806, 822, 832, 841, 862, 891, 907, 936, 980, 1000, 1008, 1017, 1023, 1046, 1062, 1075, 1097, 1106, 1121, 1129, 1149, 1173, 1198, 1251, 1263, 1268, 1280, 1323, 1334, 1346, 1361, 1376, 1387, 1458, 1475, 1493, 1509, 1532, 1592, 1612, 1642, 1650, 3007, 3188, 3195, 3204, 3211, 3217, 3262, 3266, 3590, 3667
Zero-point energy: 559 kJ/mol
Entropy at 298.15 K (vibrations below 60 cm^-1 counted as 60): 503.0 J/(mol K)
Rotational constants (GHz): 0.606, 0.316, 0.224

28
C11H10N6O
N 4.1342 -0.7258 1.8014
H 1.0897 -0.3859 3.3698
N 4.2631 -1.0859 0.5733
C -1.3323 0.6310 -3.5997
C -2.1825 1.6065 -3.0845
C 2.2328 -0.3689 0.9023
H 0.2309 -0.7850 -3.1560
N -1.8461 -1.4664 2.7703
C -2.1327 1.9072 -1.7315
C -0.8817 -1.1694 3.6085
H 0.7754 1.1230 0.6567
H -2.7958 2.6525 -1.3163
N 0.1843 -0.6077 2.9832
C -0.3915 0.2898 -1.4168
H -2.8790 2.1194 -3.7310
H -1.2507 1.4676 0.1737
C -0.1206 -0.5587 1.6443
C -0.4362 -0.0268 -2.7716
C 0.8150 0.0280 0.6322
N 2.8731 -0.2701 2.0442
H 2.8978 -1.0826 -0.9750
N 3.0714 -0.8638 -0.0095
O 0.5316 -0.4183 -0.6802
H -0.8978 -1.3409 4.6705
H -1.9658 -1.2140 0.6418
H -1.3647 0.3823 -4.6507
C -1.2430 1.2489 -0.8837
C -1.3788 -1.0857 1.5340

### c1ccc(O[C@@]23CC[C@H]2CSC3)cc1, C12H14OS

Harmonic vibrations (cm^-1): 40, 86, 115, 144, 213, 217, 260, 289, 367, 384, 423, 458, 477, 522, 531, 620, 625, 653, 678, 700, 706, 763, 766, 811, 831, 839, 903, 909, 914, 918, 954, 978, 994, 996, 1016, 1044, 1053, 1055, 1080, 1102, 1120, 1153, 1170, 1188, 1191, 1208, 1222, 1243, 1253, 1272, 1278, 1281, 1316, 1334, 1358, 1406, 1478, 1487, 1490, 1492, 1499, 1530, 1635, 1651, 3044, 3077, 3079, 3090, 3096, 3145, 3147, 3154, 3162, 3184, 3190, 3204, 3211, 3216
Zero-point energy: 614 kJ/mol
Entropy at 298.15 K (vibrations below 60 cm^-1 counted as 60): 442.9 J/(mol K)
Rotational constants (GHz): 1.214, 0.414, 0.380

28
C12H14OS
H -1.7031 1.6396 2.9671
C 1.5479 0.3721 2.6584
H -0.9023 -0.0691 -3.9449
H 1.3923 -0.7025 2.6383
S 2.7976 0.8415 1.3739
C -0.6989 -0.7091 -3.0978
C -0.1718 -2.3306 -0.9109
C -0.3973 -0.1256 -1.8678
H -1.1991 2.5774 0.6799
C 0.3516 1.1472 2.1702
C -1.1903 1.0154 2.2416
C -0.1334 -0.9426 -0.7704
H -1.5262 -0.0139 2.3231
H 0.0409 -2.9430 -0.0464
C -0.7403 -2.0875 -3.2431
C 1.5731 1.4180 0.1018
O 0.1687 -0.4909 0.4789
H -0.9750 -2.5294 -4.2002
C 0.2633 0.9231 0.6735
H 1.5989 2.5036 0.0363
H 0.5734 2.2106 2.2913
C -0.4738 -2.8954 -2.1391
C -1.1834 1.4915 0.7541
H -1.9108 1.0554 0.0758
H 1.9295 0.6887 3.6252
H 1.8417 0.9776 -0.8543
H -0.3735 0.9496 -1.7783
H -0.4996 -3.9715 -2.2361

### c1ccc(O[C@@]23CCCCCC[C@@H]2C3)cc1, C15H20O

Harmonic vibrations (cm^-1): 32, 68, 76, 148, 161, 165, 219, 246, 271, 306, 336, 352, 389, 410, 419, 427, 462, 512, 521, 560, 613, 623, 706, 725, 752, 765, 773, 818, 828, 842, 860, 875, 891, 907, 945, 955, 979, 986, 996, 1006, 1016, 1030, 1041, 1045, 1059, 1066, 1090, 1100, 1113, 1133, 1148, 1170, 1187, 1199, 1213, 1221, 1269, 1277, 1281, 1293, 1309, 1323, 1331, 1355, 1366, 1372, 1386, 1392, 1403, 1407, 1437, 1479, 1489, 1490, 1493, 1495, 1502, 1508, 1511, 1529, 1636, 1650, 3012, 3017, 3026, 3029, 3037, 3050, 3061, 3064, 3068, 3073, 3083, 3096, 3129, 3153, 3182, 3189, 3202, 3210, 3225, 3229
Zero-point energy: 837 kJ/mol
Entropy at 298.15 K (vibrations below 60 cm^-1 counted as 60): 482.9 J/(mol K)
Rotational constants (GHz): 1.245, 0.310, 0.285

36
C15H20O
C 0.3235 1.3697 2.1331
H -0.8521 -1.2479 1.5990
C -0.9779 1.3228 2.9518
C 2.2493 0.4280 -2.3469
H 3.9779 0.3117 -3.5963
C 1.9396 -2.2805 -2.8510
C 0.9062 0.0052 1.7736
H 1.1915 -0.5179 2.6897
H 0.5147 -1.7871 0.6531
H -1.0897 0.3362 3.4136
C -1.8953 0.5822 -0.1059
H -2.1239 2.6302 1.6882
C -2.7171 0.6325 1.1570
C -1.8417 -0.6816 -0.9327
H 2.3496 1.4832 -2.1355
C 1.0221 -1.6273 -2.0298
H -3.0626 1.8006 2.9092
H -2.7499 -0.3557 1.6224
H -1.8519 -0.5858 -2.0083
C 1.1809 -0.2668 -1.7791
H 1.8108 -3.3364 -3.0445
H -2.3321 -1.5613 -0.5368
H -1.8894 1.4998 -0.6816
H 3.7094 -2.1132 -4.0541
H -3.7467 0.8586 0.8686
C 3.0045 -1.5965 -3.4195
H 0.1622 1.9440 1.2186
H 0.1949 -2.1715 -1.6027
C 3.1530 -0.2353 -3.1618
H 1.8232 0.1554 1.2007
O 0.3365 0.4849 -1.0122
H 1.0834 1.9104 2.6995
C -2.2564 1.6643 2.1849
C -0.6172 -0.1868 -0.2172
C -0.0309 -0.8972 0.9731
H -0.8986 2.0289 3.7797

### c1ccc(O[C@@H]2C[C@@H](CC[C@@H]3CCCCSC3)CS2)cc1, C18H26OS2

Harmonic vibrations (cm^-1): 16, 18, 34, 51, 57, 70, 102, 124, 130, 152, 158, 193, 212, 233, 240, 256, 300, 320, 326, 359, 370, 412, 420, 447, 464, 488, 513, 523, 541, 571, 623, 642, 687, 703, 735, 742, 750, 763, 765, 795, 810, 824, 832, 841, 876, 880, 899, 904, 934, 947, 972, 977, 990, 996, 1005, 1015, 1041, 1047, 1050, 1064, 1066, 1090, 1103, 1107, 1117, 1127, 1140, 1158, 1170, 1171, 1182, 1198, 1213, 1227, 1237, 1256, 1260, 1270, 1280, 1291, 1297, 1300, 1320, 1325, 1330, 1332, 1346, 1360, 1370, 1378, 1381, 1385, 1390, 1397, 1401, 1410, 1459, 1468, 1475, 1484, 1488, 1492, 1494, 1499, 1500, 1504, 1533, 1638, 1652, 3005, 3006, 3012, 3016, 3022, 3023, 3033, 3039, 3043, 3045, 3048, 3049, 3062, 3070, 3072, 3077, 3086, 3098, 3106, 3109, 3122, 3184, 3190, 3203, 3210, 3215
Zero-point energy: 1073 kJ/mol
Entropy at 298.15 K (vibrations below 60 cm^-1 counted as 60): 622.2 J/(mol K)
Rotational constants (GHz): 0.849, 0.073, 0.071

47
C18H26OS2
H 1.8950 -2.1570 -3.2916
C -0.1239 0.9961 1.2838
C 0.1750 -2.5371 -5.2614
H -1.1347 1.3054 5.1659
C -2.1190 -4.1149 -5.3353
C 1.0847 -1.6941 -2.7288
C -1.3681 2.2821 4.7392
C -0.4828 -2.8720 -4.0815
H -3.0111 -4.7248 -5.3565
C -1.4665 -3.7904 -6.5235
H 1.4141 4.0148 5.9205
C -0.0344 1.2182 2.7972
C -1.6339 -3.6596 -4.1211
H -2.1279 -3.9011 -3.1910
H 1.0566 -1.9147 -5.2603
H 0.1865 -2.7375 -7.3898
C -0.3260 -3.0039 -6.4763
C 0.6736 0.7161 -1.6633
H -2.0275 1.9498 2.7235
H 1.0091 4.0355 4.2169
O -0.0814 -2.4870 -2.8352
H 2.4382 -1.2584 -1.1352
H 1.2434 -2.5125 -0.7511
H -0.8414 3.2232 2.8490
C 1.3904 1.6142 3.1745
H -1.8470 -4.1440 -7.4704
S 1.7412 1.9029 4.9239
H -0.5479 -0.8058 -0.7862
H 1.6857 2.5126 2.6239
C 0.4864 -0.4593 -0.7077
C 0.8759 3.4744 5.1429
C -1.1015 2.2296 3.2300
H 1.8366 0.2069 0.8084
C 0.7886 -0.0979 0.7405
H -1.0637 4.3315 5.3343
C 1.3936 -1.5564 -1.2514
S 0.8482 0.0124 -3.3354
C -0.6010 3.3556 5.5067
H 2.0832 0.8215 2.8929
H 0.0886 1.9427 0.7755
H -0.6926 3.1505 6.5744
H 0.6806 -0.9947 1.3583
H 1.5795 1.2710 -1.4135
H -1.1584 0.7402 1.0365
H -0.2602 0.2686 3.2947
H -0.1711 1.4007 -1.6594
H -2.4327 2.4465 4.9125